**Heats of reaction (computed, isolated molecules, 298.15 K, ±0.04 eV)**

| reaction | type | ΔH (eV) | Gibbs energy of reaction (eV) |
| --- | --- | --- | --- |
| C#Cc1cccc(NCC(C)(C)C)c1 + chlorine (ClCl) -> C#Cc1ccc(Cl)c(NCC(C)(C)C)c1 + hydrogen chloride (Cl) | chlorination of the aromatic ring | -1.341 | -1.312 |